Conformers of O/C(=C\C(F)F)CC(F)F (computed, gas phase, atoms numbered as in the SMILES, hydrogens last, from a machine-learned potential, ±0.1 kcal/mol):

conformer: shape, ΔE (kcal/mol)
1: H11-O1-C2-C3 -1°; C2-C3-C4-F5 5°; O1-C2-C7-C8 -64°; C2-C7-C8-F9 -65°, 0.00
2: H11-O1-C2-C3 -166°; C2-C3-C4-F5 -121°; O1-C2-C7-C8 -64°; C2-C7-C8-F9 -179°, 1.03
3: H11-O1-C2-C3 -163°; C2-C3-C4-F5 -118°; O1-C2-C7-C8 -61°; C2-C7-C8-F9 63°, 1.98
4: H11-O1-C2-C3 1°; C2-C3-C4-F5 107°; O1-C2-C7-C8 180°; C2-C7-C8-F9 59°, 2.44